**Conformers, computed (isolated molecules, atoms numbered as in the SMILES, hydrogens last, ±0.004 eV)**

**O=C1OC[C@H](B(O)O)[C@@H]1B(O)O**

conformer	shape	relative energy (eV)
1	C4-C5-B6-O7 170°; C5-B6-O7-H16 7°; C5-B6-O8-H17 179°; C5-C9-B10-O11 -155°; C9-B10-O11-H19 5°; hydrogen bond O11-H···O1 2.10 Å	0.000
2	C4-C5-B6-O7 171°; C5-B6-O7-H16 179°; C5-B6-O8-H17 -9°; C5-C9-B10-O11 -159°; C9-B10-O11-H19 6°; hydrogen bond O11-H···O1 2.17 Å	0.043
3	C4-C5-B6-O7 173°; C5-B6-O7-H16 177°; C5-B6-O8-H17 180°; C5-C9-B10-O11 -158°; C9-B10-O11-H19 6°; hydrogen bond O11-H···O1 2.12 Å	0.073

**C#CCNC(=O)Nc1ccc(C#N)cc1**

conformer	shape	relative energy (eV)
1	C2-C3-N4-C5 -89°; C3-N4-C5-O6 -13°; N4-C5-N7-C8 177°; C5-N7-C8-C9 12°	0.000
2	C2-C3-N4-C5 -180°; C3-N4-C5-O6 -8°; N4-C5-N7-C8 180°; C5-N7-C8-C9 -170°	0.001
3	C2-C3-N4-C5 -77°; C3-N4-C5-O6 -157°; N4-C5-N7-C8 179°; C5-N7-C8-C9 -172°	0.016
4	C2-C3-N4-C5 177°; C3-N4-C5-O6 -8°; N4-C5-N7-C8 4°; C5-N7-C8-C9 -146°	0.047
5	C2-C3-N4-C5 85°; C3-N4-C5-O6 13°; N4-C5-N7-C8 -2°; C5-N7-C8-C9 -39°	0.058

**O=S(=O)(NCF)c1cccc(Br)c1**

conformer	shape	relative energy (eV)
1	O1-S2-N4-C5 36°; S2-N4-C5-F6 80°; O1-S2-C7-C8 -30°	0.000
2	O1-S2-N4-C5 172°; S2-N4-C5-F6 79°; O1-S2-C7-C8 -154°	0.000
3	O1-S2-N4-C5 -170°; S2-N4-C5-F6 -79°; O1-S2-C7-C8 -22°	0.000
4	O1-S2-N4-C5 10°; S2-N4-C5-F6 -82°; O1-S2-C7-C8 -15°	0.095

**COC(=O)NCCO**

conformer	shape	relative energy (eV)
1	C1-O2-C3-O4 2°; O2-C3-N5-C6 -170°; C3-N5-C6-C7 -67°; N5-C6-C7-O8 85°; C6-C7-O8-H17 -47°; hydrogen bond O8-H···O4 1.88 Å	0.000
2	C1-O2-C3-O4 1°; O2-C3-N5-C6 -168°; C3-N5-C6-C7 85°; N5-C6-C7-O8 63°; C6-C7-O8-H17 -171°	0.034
3	C1-O2-C3-O4 1°; O2-C3-N5-C6 -172°; C3-N5-C6-C7 -84°; N5-C6-C7-O8 -61°; C6-C7-O8-H17 64°	0.040
4	C1-O2-C3-O4 0°; O2-C3-N5-C6 -168°; C3-N5-C6-C7 86°; N5-C6-C7-O8 60°; C6-C7-O8-H17 78°	0.068

**C=C[C@H](S/C=C/CC(=O)O)C(F)F**

conformer	shape	relative energy (eV)
1	C1-C2-C3-S4 -7°; C2-C3-S4-C5 154°; C3-S4-C5-C6 -139°; C5-C6-C7-C8 -133°; C6-C7-C8-O9 -15°	0.000
2	C1-C2-C3-S4 119°; C2-C3-S4-C5 -60°; C3-S4-C5-C6 -150°; C5-C6-C7-C8 -133°; C6-C7-C8-O9 -17°	0.010
3	C1-C2-C3-S4 114°; C2-C3-S4-C5 152°; C3-S4-C5-C6 -138°; C5-C6-C7-C8 -132°; C6-C7-C8-O9 -12°	0.015
4	C1-C2-C3-S4 -115°; C2-C3-S4-C5 169°; C3-S4-C5-C6 150°; C5-C6-C7-C8 133°; C6-C7-C8-O9 17°	0.015
5	C1-C2-C3-S4 -108°; C2-C3-S4-C5 -54°; C3-S4-C5-C6 -103°; C5-C6-C7-C8 -109°; C6-C7-C8-O9 10°	0.031

**C[C@H]1CCC[C@H](N(C)C)N1**

conformer	shape	relative energy (eV)
1	C5-C6-N7-C8 61°; C1 on C2 equatorial; N7 on C6 axial	0.000
2	C5-C6-N7-C8 -68°; C1 on C2 axial; N7 on C6 equatorial	0.127
3	C5-C6-N7-C8 -50°; C1 on C2 equatorial; N7 on C6 axial	0.176
4	C5-C6-N7-C8 170°	0.203
5	C5-C6-N7-C8 174°	0.223